Calculated positions (Å), relaxed molecules. Atoms in the order of the SMILES, hydrogens last

17
C7H7F3
C -0.128 0.425 -2.960
C 0.313 0.251 -1.852
C 0.848 0.014 -0.523
C 0.690 -1.390 0.116
C 0.441 -0.705 1.477
C 0.164 0.625 0.738
C -1.302 0.928 0.607
F -1.526 1.994 -0.164
F -1.830 1.195 1.812
F -2.001 -0.093 0.096
H -0.522 0.589 -3.931
H 1.896 0.311 -0.501
H -0.199 -1.889 -0.256
H 1.546 -2.054 0.032
H -0.367 -1.091 2.091
H 1.344 -0.633 2.078
H 0.631 1.522 1.137

Bonds of each atom but hydrogen, with their lengths:
C1: C2 1.205, H11 1.061
C2: C1 1.205, C3 1.452
C3: C2 1.452, C4 1.551, C6 1.559, H12 1.089
C4: C3 1.551, C5 1.544, H13 1.085, H14 1.087
C5: C4 1.544, C6 1.547, H15 1.086, H16 1.087
C6: C3 1.559, C5 1.547, C7 1.503, H17 1.087
C7: C6 1.503, F8 1.335, F9 1.342, F10 1.339
F8: C7 1.335
F9: C7 1.342
F10: C7 1.339

Triple bond: C1#C2

SMILES: C#C[C@@H]1CC[C@@H]1C(F)(F)F


21
C9H10N2
C -0.979 -1.080 -3.042
C -0.655 0.270 -2.923
C -0.216 0.782 -1.713
C -0.099 -0.052 -0.594
C 0.362 0.479 0.689
N 0.762 1.695 0.823
N 1.252 1.866 2.117
C 0.665 0.818 2.965
C 0.512 -0.320 1.963
C -0.423 -1.404 -0.721
C -0.860 -1.915 -1.939
H -1.322 -1.475 -3.988
H -0.745 0.923 -3.780
H 0.041 1.826 -1.613
H 1.066 2.811 2.416
H 1.320 0.586 3.800
H -0.317 1.120 3.346
H -0.337 -0.966 2.173
H 1.413 -0.937 1.910
H -0.331 -2.062 0.132
H -1.107 -2.964 -2.023

Bonds of each atom but hydrogen, with their lengths:
C1: C2 1.393, C11 1.389, H12 1.081
C2: C1 1.393, C3 1.385, H13 1.081
C3: C2 1.385, C4 1.401, H14 1.080
C4: C3 1.401, C5 1.463, C10 1.396
C5: C4 1.463, N6 1.287, C9 1.511
N6: C5 1.287, N7 1.394
N7: N6 1.394, C8 1.470, H15 1.008
C8: N7 1.470, C9 1.524, H16 1.086, H17 1.096
C9: C5 1.511, C8 1.524, H18 1.087, H19 1.093
C10: C4 1.396, C11 1.391, H20 1.081
C11: C1 1.389, C10 1.391, H21 1.081

Double bond: C5=N6
Aromatic bonds: C1:C2, C1:C11, C2:C3, C3:C4, C4:C10, C10:C11

SMILES: c1ccc(C2=NNCC2)cc1


21
C6H11NO3
C -0.144 3.184 -1.472
O -0.413 1.835 -1.160
C 0.686 1.004 -1.474
C 0.344 -0.429 -1.132
C 0.197 -0.691 0.340
N -0.145 0.104 1.262
O 0.485 -1.990 0.610
C 0.206 -2.394 1.931
C -1.273 -2.559 2.183
O -2.122 -2.469 1.337
H 0.711 3.558 -0.901
H 0.065 3.305 -2.538
H -1.029 3.759 -1.212
H 0.916 1.084 -2.541
H 1.571 1.331 -0.914
H 1.120 -1.087 -1.520
H -0.591 -0.709 -1.620
H -0.349 1.015 0.863
H 0.607 -1.687 2.659
H 0.688 -3.362 2.068
H -1.528 -2.801 3.232

Bonds of each atom but hydrogen, with their lengths:
C1: O2 1.410, H11 1.094, H12 1.093, H13 1.087
O2: C1 1.410, C3 1.413
C3: O2 1.413, C4 1.512, H14 1.094, H15 1.097
C4: C3 1.512, C5 1.502, H16 1.089, H17 1.091
C5: C4 1.502, N6 1.265, O7 1.358
N6: C5 1.265, H18 1.015
O7: C5 1.358, C8 1.409
C8: O7 1.409, C9 1.509, H19 1.091, H20 1.090
C9: C8 1.509, O10 1.202, H21 1.106
O10: C9 1.202

Double bonds: C5=N6, C9=O10

SMILES: COCCC(=N)OCC=O